Geometry, calculated (gas phase, Å, at the energy minimum):

CC(=O)Oc1oc(C(C)(C)C)cc1C(C)(C)C, C14H22O3:

Rotational constants (GHz): 0.599, 0.353, 0.258

39
C14H22O3
H -1.991 -0.613 0.942
H -0.666 -2.929 3.762
H 2.780 2.285 -3.202
H -3.118 -0.417 -1.377
C -0.872 -2.269 2.920
H -3.301 0.734 -2.705
H -1.577 2.466 -3.127
H 1.626 -1.896 3.999
H -0.167 2.644 -2.083
H 3.851 3.000 -1.968
H 3.992 1.280 -2.421
C -2.574 0.169 -2.119
H 0.404 -3.752 1.001
C -0.630 0.319 -0.599
H -3.046 2.684 -1.145
C 0.431 -1.940 2.198
C 1.075 -3.231 1.684
C 1.393 -1.238 3.161
H 1.300 -3.893 2.521
H 0.947 -0.323 3.553
H -1.655 2.782 -0.053
H 2.003 -3.017 1.156
C 0.711 0.162 -0.682
O 2.096 2.347 -0.192
C 0.132 -1.036 1.045
H -2.909 1.570 0.218
C 2.317 1.753 -1.205
H -1.573 -2.774 2.255
C 3.307 2.111 -2.265
H -0.283 1.266 -3.190
H -2.056 -0.523 -2.783
H 2.322 -0.976 2.658
H -1.347 -1.366 3.304
C -0.999 -0.481 0.546
O 1.204 -0.646 0.286
C -2.344 2.099 -0.549
O 1.645 0.607 -1.567
C -1.580 1.122 -1.448
C -0.849 1.918 -2.527

C=C[C@@]1(C(=O)Oc2ncn[nH]2)N[C@@](F)(OC)[C@H](CC(F)(F)F)S1, C11H12F4N4O3S:

Rotational constants (GHz): 0.373, 0.147, 0.121

35
C11H12F4N4O3S
N -4.820 0.265 2.905
H 3.369 2.161 -1.812
N 0.643 1.132 -0.502
H -3.819 0.889 1.191
C -2.654 -0.021 2.702
H -0.225 1.422 -0.941
H 2.948 2.096 -0.081
N -2.927 -0.520 3.876
C -4.273 -0.319 3.952
F 0.546 -2.955 -3.767
F -1.043 -1.774 -4.623
O 2.750 0.305 -1.118
C 0.898 -1.054 -1.553
C 2.199 -0.050 2.358
O -1.931 0.993 0.263
C 1.434 0.388 -1.453
H 4.433 1.309 -0.670
C -0.315 -1.193 -2.475
C 3.405 1.558 -0.908
H -1.019 -1.909 -2.057
C -1.117 0.496 0.997
N -3.750 0.455 2.094
H 1.711 -1.706 -1.869
H 2.420 -1.040 1.985
C 0.357 0.324 0.661
O -1.383 -0.006 2.217
F 1.284 1.046 -2.651
H 1.042 1.691 2.213
F 0.949 -0.966 -4.475
S 0.521 -1.468 0.169
C 1.237 0.696 1.828
H -4.859 -0.613 4.804
H -0.837 -0.245 -2.596
H 2.789 0.329 3.179
C 0.043 -1.714 -3.845

C=C[C@@]1(C(=O)Oc2ncn[nH]2)N[C@](F)(OC)[C@@H](CC(F)(F)F)S1, C11H12F4N4O3S:

Rotational constants (GHz): 0.357, 0.143, 0.120

35
C11H12F4N4O3S
H 1.109 -1.844 0.723
C -2.663 1.036 -1.531
C 2.286 -3.395 -1.142
O 0.586 2.703 -0.206
O -1.214 -2.551 1.144
F 2.467 -4.526 -1.829
C -2.601 -2.644 1.488
H 0.343 -3.907 -0.534
O 0.215 1.617 1.744
N 2.281 5.023 1.817
C -1.350 1.218 -1.429
C -0.923 -1.667 0.147
F 2.850 -3.564 0.062
C 0.823 -3.063 -1.029
H 1.351 3.261 2.417
H 0.417 -2.968 -2.033
F 2.976 -2.433 -1.766
C -0.514 0.622 -0.332
H -3.212 1.482 -2.346
N -1.208 -0.310 0.520
C 1.275 3.730 0.359
H -3.201 0.435 -0.813
C 0.559 -1.807 -0.217
N 1.584 3.870 1.655
H -0.905 -0.170 1.479
H -3.176 -3.020 0.646
H -2.648 -3.345 2.314
F -1.674 -1.955 -0.975
C 0.121 1.686 0.547
S 0.950 -0.275 -1.105
N 1.724 4.722 -0.361
C 2.336 5.489 0.585
H -2.989 -1.676 1.797
H 2.833 6.413 0.354
H -0.809 1.816 -2.149

CN(CF)C(=O)Cc1ccc(C#N)cc1, C11H11FN2O:

Rotational constants (GHz): 1.241, 0.294, 0.273

26
C11H11FN2O
F -2.053 -1.259 -2.537
H 1.628 -2.840 -2.049
C 0.056 -1.943 -0.336
C -0.405 0.093 1.059
C 0.898 -2.261 -2.602
N 1.431 4.876 2.711
C 1.036 3.845 2.362
H -2.276 1.104 0.767
H 1.577 -0.625 1.460
C 0.920 0.235 1.475
H 2.422 1.572 2.227
H -1.905 -1.151 0.153
H -0.469 -0.161 -3.070
C -1.246 1.204 1.084
O 0.815 -2.798 0.078
H 0.287 -2.934 -3.203
H 1.406 -1.556 -3.256
H -1.434 3.299 1.531
C -0.780 2.440 1.514
C -0.869 -0.618 -2.169
C 0.546 2.570 1.924
C 1.397 1.463 1.905
H -1.007 -1.919 1.459
H -1.130 0.145 -1.443
C -0.918 -1.252 0.604
N 0.075 -1.530 -1.649